Computed reaction energies (gas phase, 298.15 K, ±0.019 to 0.05 eV)

| reaction | type | reaction enthalpy (eV) | Gibbs energy of reaction (eV) |
| --- | --- | --- | --- |
| O=Cc1cc2cccc(C3CC3)c2[nH]1 + [H][H] (hydrogen) = OCc1cc2cccc(C3CC3)c2[nH]1 | hydrogenation of the C=O bond | -0.538 | -0.181 |
| O=Cc1cc2cccc(C3CC3)c2[nH]1 + ClCl (chlorine) = O=Cc1cc2cccc(C3(Cl)CC3)c2[nH]1 + Cl (hydrogen chloride) | chlorination of a saturated carbon | -1.264 | -1.224 |
| CSC(NC(=O)c1ccccc1)c1ccccc1 + OO (hydrogen peroxide) = CS(=O)C(NC(=O)c1ccccc1)c1ccccc1 + O (water) | oxidation of the sulfur atom with hydrogen peroxide | -2.329 | -2.250 |
| CSC(NC(=O)c1ccccc1)c1ccccc1 + ClCl (chlorine) = CSC(NC(=O)c1cccc(Cl)c1)c1ccccc1 + Cl (hydrogen chloride) | chlorination of the aromatic ring | -1.249 | -1.221 |
| NCCS(=O)(=O)NCC(N)=O + C (methane) = CCNS(=O)(=O)CCN + NC=O (formamide) | exchange of groups with methane | 0.392 | 0.272 |
| NCCS(=O)(=O)NCC(N)=O + ClCl (chlorine) = NCCS(=O)(=O)NC(Cl)C(N)=O + Cl (hydrogen chloride) | chlorination of a saturated carbon | -1.199 | -1.176 |
| [N-]=[N+]=NC(=O)CCN + C (methane) = CCC(=O)N=[N+]=[N-] + CN (methylamine) | exchange of groups with methane | 0.235 | 0.130 |
| [N-]=[N+]=NC(=O)CCN + C (methane) = CC(=O)N=[N+]=[N-] + CCN (ethylamine) | exchange of groups with methane | 0.169 | 0.051 |
| CC(=O)OC1CC(S)OC1=O + C (methane) = CC (ethane) + O=COC1CC(S)OC1=O | exchange of groups with methane | 0.461 | 0.454 |
| CC(=O)OC1CC(S)OC1=O + ClCl (chlorine) = CC(=O)OC1CC(S)(Cl)OC1=O + Cl (hydrogen chloride) | chlorination of a saturated carbon | -1.208 | -1.142 |
| CC(C)C1C=C1 + O (water) = CC(C)C1CC1O | addition of water to the C=C bond | -1.478 | -0.972 |
| CC(C)C1C=C1 + [H][H] (hydrogen) = CC(C)C1CC1 (isopropylcyclopropane) | hydrogenation of the C=C bond | -2.372 | -1.966 |
| CNC(O)C(C)C1CC1 + [H][H] (hydrogen) = CNC(O)C(C)C(C)C | opening of the three-membered ring with hydrogen | -1.516 | -1.169 |
| CNC(O)C(C)C1CC1 = CNC=C(C)C1CC1 + O (water) | loss of water | 0.497 | -0.033 |
| CC(=O)Nc1cccc(NC(=O)CC(N)=O)c1 + O[N+](=O)[O-] (nitric acid) = CC(=O)Nc1cc(NC(=O)CC(N)=O)ccc1[N+](=O)[O-] + O (water) | nitration of the aromatic ring with nitric acid | -1.358 | -1.275 |
| CC(=O)Nc1cccc(NC(=O)CC(N)=O)c1 + ClCl (chlorine) = CC(=O)Nc1cc(NC(=O)CC(N)=O)ccc1Cl + Cl (hydrogen chloride) | chlorination of the aromatic ring | -1.284 | -1.260 |
| COCCN(C)[N+](=O)[O-] + ClCl (chlorine) = CN(CCOCCl)[N+](=O)[O-] + Cl (hydrogen chloride) | chlorination of a saturated carbon | -1.368 | -1.321 |
| COCCN(C)[N+](=O)[O-] + C (methane) = CCOC + CN(C)[N+](=O)[O-] | exchange of groups with methane | 0.205 | 0.097 |
| CS(=O)(=O)C1CCN(C2CC2)CC1 + ClCl (chlorine) = CS(=O)(=O)C1CCN(C2CC2Cl)CC1 + Cl (hydrogen chloride) | chlorination of a saturated carbon | -1.218 | -1.196 |
| CS(=O)(=O)C1CCN(C2CC2)CC1 + ClCl (chlorine) = CS(=O)(=O)C1CCN(C2(Cl)CC2)CC1 + Cl (hydrogen chloride) | chlorination of a saturated carbon | -1.442 | -1.403 |
| CS(=O)(=O)CNC(=O)OCF + O (water) = CS(=O)(=O)CNC(=O)O + OCF | hydrolysis of the C(=O)-O bond | 0.006 | -0.063 |
| CS(=O)(=O)CNC(=O)OCF + ClCl (chlorine) = O=C(NCS(=O)(=O)CCl)OCF + Cl (hydrogen chloride) | chlorination of a saturated carbon | -0.932 | -0.893 |
| C=CC(COC)NC=CCN + BrBr (bromine) = COCC(NC=CCN)C(Br)CBr | addition of bromine to the C=C bond | -1.210 | -0.689 |
| C=CC(COC)NC=CCN + C (methane) = C=CNC(C=C)COC + CCN (ethylamine) | exchange of groups with methane | 0.177 | 0.107 |